Bonds broken and formed (calculated, gas phase, 298.15 K, bond dissociation enthalpies in kJ/mol, machine-learned potential, ±2 kJ/mol)

COC1COC(OC)C1 + water, O -> methyl hydroperoxide, COO + COC1CCCO1: ΔH 255.3 kJ/mol
  broken: O-C in COC1COC(OC)C1 354.5, O-H in water, O 496.4
  formed: O-O in methyl hydroperoxide, COO 184.3, C-H in COC1CCCO1 411.3